Computed proton affinities (gas phase, 298.15 K, machine-learned potential, ±2 kJ/mol)

COC(=O)c1cnc(C(N)=O)cn1:

ion formed: atom; proton affinity (kJ/mol)
COC(=O)c1cnc(C(N)=O)c[nH+]1: N; 892
COC(=O)c1c[nH+]c(C(N)=O)cn1: N; 875
COC(=O)c1cnc(C(N)=[OH+])cn1: O; 860
COC(=[OH+])c1cnc(C(N)=O)cn1: O; 850
C[OH+]C(=O)c1cnc(C(N)=O)cn1: O; 778

CN(C)CCCOP(=O)(O)O:

C[NH+](C)CCCOP(=O)(O)O: N; 985

SC#Cc1c(Cl)ncn1CCn1cnnn1:

SC#Cc1c(Cl)[nH+]cn1CCn1cnnn1: N; 923
SC#Cc1c(Cl)ncn1CCn1c[nH+]nn1: N; 879
SC#Cc1c(Cl)ncn1CCn1cn[nH+]n1: N; 870
SC#Cc1c(Cl)ncn1CCn1cnn[nH+]1: N; 811
[SH2+]C#Cc1c(Cl)ncn1CCn1cnnn1: S; 771

Cc1cccc(NCBr)c1:

Cc1cccc([NH2+]CBr)c1: N; 875